Geometry and vibrations, calculated (gas phase, Å, at the energy minimum):

**O=S(=O)(Nc1cnoc1)c1ccccc1, C9H8N2O3S**

23
O=S(=O)(Nc1cnoc1)c1ccccc1 C9H8N2O3S
O 2.2054 1.2959 0.8714
S 1.9605 -0.0409 0.4476
O 2.8647 -1.1102 0.7073
N 1.8347 0.0120 -1.2016
C 0.9166 0.9048 -1.7829
C -0.3466 0.6318 -2.3755
N -0.9347 1.7241 -2.7836
O -0.0728 2.7632 -2.4406
C 1.0197 2.2552 -1.8595
C 0.3591 -0.5004 1.0143
C 0.0604 -1.8495 1.1847
C -1.2243 -2.2109 1.5705
C -2.1927 -1.2320 1.7745
C -1.8810 0.1130 1.6054
C -0.5974 0.4885 1.2263
H 1.8800 -0.9106 -1.6087
H -0.8351 -0.3178 -2.5215
H 1.7728 2.9485 -1.5321
H 0.8318 -2.5909 1.0337
H -1.4680 -3.2532 1.7166
H -3.1908 -1.5186 2.0736
H -2.6332 0.8700 1.7728
H -0.3293 1.5280 1.1072

Vibrational wavenumbers, cm⁻¹: 28, 31, 45, 101, 116, 189, 252, 286, 317, 339, 399, 408, 427, 468, 519, 563, 603, 615, 622, 654, 703, 735, 767, 778, 849, 865, 882, 887, 897, 920, 950, 998, 1015, 1017, 1038, 1046, 1099, 1119, 1149, 1178, 1196, 1197, 1211, 1307, 1320, 1325, 1347, 1419, 1469, 1481, 1482, 1515, 1631, 1636, 1665, 3189, 3199, 3206, 3213, 3218, 3248, 3288, 3586
Zero-point energy: 104.7 kcal/mol
Entropy at 298.15 K (vibrations below 60 cm^-1 counted as 60): 466.4 J/(mol K)
Rotational constants (GHz): 0.784, 0.502, 0.367

**O=S(=O)(Nc1cnsc1)[C@@H]1CCCc2nnsc2CC1, C11H14N4O2S3**

34
O=S(=O)(Nc1cnsc1)[C@@H]1CCCc2nnsc2CC1 C11H14N4O2S3
O 0.0102 -2.0661 2.6344
S 0.9011 -1.6277 1.6106
O 1.8339 -2.5182 0.9991
N 1.7718 -0.4083 2.2931
C 2.6670 0.3770 1.5437
C 2.7875 1.7829 1.7059
N 3.6738 2.3833 0.9388
S 4.3905 1.2673 -0.0271
C 3.5362 -0.0689 0.5796
C -0.0335 -0.8562 0.2925
C -0.9448 0.2537 0.8425
C -0.7652 1.6013 0.1456
C -0.9485 1.5382 -1.3761
C -2.1940 0.8067 -1.7482
N -3.3833 1.4732 -1.8335
N -4.3974 0.7197 -2.0832
S -3.9307 -0.8898 -2.2243
C -2.2974 -0.5513 -1.9366
C -1.2024 -1.5734 -1.8860
C -0.7518 -1.9733 -0.4749
H 1.2737 0.0596 3.0342
H 2.2135 2.3727 2.4087
H 3.6856 -1.0813 0.2451
H 0.7512 -0.4328 -0.3424
H -0.7726 0.3882 1.9110
H -1.9809 -0.0741 0.7571
H -1.4927 2.3008 0.5593
H 0.2282 2.0023 0.3612
H -0.0915 1.0407 -1.8342
H -0.9892 2.5470 -1.7832
H -0.3421 -1.1893 -2.4393
H -1.5264 -2.4744 -2.4059
H -0.0717 -2.8188 -0.5788
H -1.6081 -2.3107 0.1113

Vibrational wavenumbers, cm⁻¹: 24, 27, 44, 54, 86, 126, 129, 144, 177, 198, 232, 247, 282, 287, 326, 341, 363, 372, 403, 420, 444, 462, 498, 504, 525, 543, 581, 620, 624, 638, 654, 661, 719, 738, 753, 785, 808, 815, 836, 850, 882, 884, 886, 902, 910, 949, 988, 1006, 1030, 1052, 1067, 1094, 1128, 1152, 1166, 1191, 1197, 1225, 1236, 1247, 1256, 1283, 1289, 1314, 1322, 1330, 1348, 1369, 1373, 1387, 1400, 1403, 1414, 1416, 1479, 1484, 1491, 1495, 1498, 1504, 1562, 1588, 3036, 3036, 3040, 3050, 3053, 3058, 3086, 3095, 3098, 3108, 3113, 3187, 3259, 3603
Zero-point energy: 162.1 kcal/mol
Entropy at 298.15 K (vibrations below 60 cm^-1 counted as 60): 569.8 J/(mol K)
Rotational constants (GHz): 0.481, 0.162, 0.139

**O=S(=O)(Nc1cnsc1)c1ccc2nncnc2c1, C10H7N5O2S2**

26
O=S(=O)(Nc1cnsc1)c1ccc2nncnc2c1 C10H7N5O2S2
O -1.2630 1.8636 2.1242
S -1.9375 1.1685 1.0832
O -3.3139 0.8143 1.1567
N -1.7982 2.0861 -0.2793
C -0.5138 2.4764 -0.7214
C 0.0707 2.0674 -1.9480
N 1.2825 2.5218 -2.1918
S 1.7740 3.4430 -0.9233
C 0.3504 3.2783 -0.0204
C -1.0040 -0.2853 0.7177
C -1.6394 -1.3345 0.0017
C -0.9174 -2.4344 -0.3679
C 0.4566 -2.5070 -0.0319
N 1.1614 -3.6087 -0.4164
N 2.4193 -3.6769 -0.1081
C 2.9794 -2.6444 0.5903
N 2.3889 -1.5518 1.0048
C 1.0753 -1.4660 0.6861
C 0.3195 -0.3312 1.0671
H -2.4392 1.7823 -0.9987
H -0.4096 1.4284 -2.6773
H 0.1912 3.7313 0.9435
H -2.6936 -1.2530 -0.2207
H -1.3598 -3.2605 -0.9056
H 4.0295 -2.7724 0.8105
H 0.7908 0.4648 1.6251

Vibrational wavenumbers, cm⁻¹: 19, 22, 34, 75, 109, 149, 158, 174, 257, 274, 285, 316, 357, 384, 399, 465, 475, 493, 509, 528, 554, 573, 589, 617, 630, 660, 676, 689, 747, 790, 805, 812, 814, 856, 882, 884, 892, 920, 926, 971, 981, 1000, 1006, 1026, 1085, 1142, 1171, 1172, 1208, 1236, 1262, 1276, 1311, 1323, 1387, 1401, 1425, 1436, 1472, 1480, 1499, 1555, 1582, 1608, 1652, 3191, 3203, 3212, 3217, 3218, 3259, 3577
Zero-point energy: 109.1 kcal/mol
Entropy at 298.15 K (vibrations below 60 cm^-1 counted as 60): 519.0 J/(mol K)
Rotational constants (GHz): 0.453, 0.263, 0.196

**O=S(=O)(Nc1cnsc1)c1cnsn1, C5H4N4O2S3**

18
O=S(=O)(Nc1cnsc1)c1cnsn1 C5H4N4O2S3
O 1.0303 1.5433 -1.4293
S 1.5414 0.7623 -0.3558
O 2.8977 0.8317 0.0583
N 1.2477 -0.8146 -0.6770
C -0.0780 -1.2308 -0.9463
C -0.7992 -2.1534 -0.1451
N -2.0194 -2.4382 -0.5502
S -2.3508 -1.5715 -1.9066
C -0.8425 -0.8052 -2.0017
C 0.4973 1.1281 1.0236
C -0.3180 2.2787 1.1508
N -0.9967 2.2999 2.2857
S -0.6163 0.9463 3.0967
N 0.4274 0.2888 2.0415
H 1.7696 -1.4112 -0.0493
H -0.4131 -2.6227 0.7495
H -0.5691 -0.1035 -2.7714
H -0.4085 3.0721 0.4266

Vibrational wavenumbers, cm⁻¹: 26, 30, 40, 107, 127, 150, 257, 281, 303, 332, 393, 416, 496, 525, 540, 550, 620, 640, 657, 689, 715, 750, 806, 814, 816, 853, 883, 889, 908, 910, 972, 1007, 1170, 1178, 1217, 1237, 1305, 1328, 1370, 1403, 1429, 1480, 1482, 1585, 3198, 3246, 3259, 3572
Zero-point energy: 67.1 kcal/mol
Entropy at 298.15 K (vibrations below 60 cm^-1 counted as 60): 465.6 J/(mol K)
Rotational constants (GHz): 0.711, 0.418, 0.321

**O=S(=O)(Nc1cnsn1)[C@@H]1CC[C@@H]2CCNC[C@@H]2NC1, C11H19N5O2S2**

39
O=S(=O)(Nc1cnsn1)[C@@H]1CC[C@@H]2CCNC[C@@H]2NC1 C11H19N5O2S2
O -2.4984 -2.4044 1.3943
S -2.5614 -0.9825 1.4489
O -2.7976 -0.2900 2.6738
N -3.7906 -0.5769 0.4182
C -4.0711 0.7509 0.0901
C -4.0920 1.8553 0.9929
N -4.4175 2.9897 0.4048
S -4.6945 2.6652 -1.1650
N -4.3811 1.0646 -1.1517
C -1.0870 -0.2847 0.7290
C -0.7922 -0.8670 -0.6500
C 0.0061 0.1204 -1.5055
C 1.4869 0.2840 -1.1652
C 2.3221 -0.8970 -1.6573
C 3.8049 -0.6641 -1.3833
N 4.1021 -0.3665 0.0151
C 3.2840 0.7334 0.5049
C 1.7765 0.5334 0.3233
N 1.3348 -0.6055 1.1318
C 0.0374 -0.4575 1.7679
H -3.8947 -1.2257 -0.3490
H -3.8763 1.8089 2.0479
H -1.3295 0.7765 0.6230
H -1.7346 -1.0591 -1.1661
H -0.2798 -1.8215 -0.5446
H -0.4908 1.0942 -1.4460
H -0.0628 -0.1913 -2.5502
H 1.8356 1.1753 -1.7010
H 2.1613 -1.0365 -2.7293
H 1.9977 -1.8089 -1.1519
H 4.1533 0.1869 -1.9762
H 4.3965 -1.5281 -1.6840
H 3.9275 -1.1951 0.5706
H 3.5098 0.8965 1.5608
H 3.5826 1.6360 -0.0337
H 1.2718 1.4568 0.6462
H 2.0131 -0.7910 1.8590
H -0.1411 -1.3650 2.3470
H -0.0109 0.3902 2.4607

Vibrational wavenumbers, cm⁻¹: 15, 25, 31, 54, 113, 127, 141, 160, 178, 204, 219, 270, 289, 305, 309, 320, 344, 373, 395, 402, 422, 448, 490, 527, 539, 548, 553, 617, 632, 670, 682, 711, 726, 754, 773, 794, 810, 832, 836, 843, 877, 900, 903, 909, 917, 956, 965, 975, 1007, 1025, 1028, 1045, 1062, 1111, 1119, 1136, 1148, 1168, 1191, 1195, 1203, 1229, 1233, 1247, 1266, 1271, 1308, 1310, 1320, 1325, 1346, 1355, 1362, 1369, 1385, 1387, 1388, 1393, 1403, 1408, 1421, 1426, 1450, 1476, 1482, 1484, 1492, 1497, 1503, 1507, 1516, 1554, 2946, 2992, 2995, 3015, 3020, 3029, 3031, 3041, 3051, 3065, 3075, 3076, 3080, 3093, 3118, 3248, 3511, 3520, 3583
Zero-point energy: 202.9 kcal/mol
Entropy at 298.15 K (vibrations below 60 cm^-1 counted as 60): 566.6 J/(mol K)
Rotational constants (GHz): 0.517, 0.163, 0.143

**O=S(=O)(Nc1cnsn1)[C@@H]1CC[C@@H]2CCNC[C@H]2NC1, C11H19N5O2S2**

39
O=S(=O)(Nc1cnsn1)[C@@H]1CC[C@@H]2CCNC[C@H]2NC1 C11H19N5O2S2
O -0.1397 2.9797 -3.0584
S -0.9978 1.9472 -2.5796
O -2.0820 1.4466 -3.3591
N -1.6559 2.5658 -1.2005
C -2.7218 2.0378 -0.4767
C -3.8064 1.2576 -0.9805
N -4.6704 0.9216 -0.0435
S -4.1532 1.5662 1.3575
N -2.7922 2.2838 0.8155
C 0.0347 0.5668 -2.1097
C -0.7601 -0.5609 -1.4401
C -0.7571 -0.5823 0.0904
C 0.4849 -1.2355 0.6926
C 0.2702 -1.5880 2.1633
C 1.4970 -2.2699 2.7456
N 2.6560 -1.4015 2.5767
C 2.9236 -1.1391 1.1710
C 1.7469 -0.3849 0.5705
N 2.0444 -0.0361 -0.8166
C 1.2462 1.0718 -1.3247
H -1.0525 3.1918 -0.6883
H -3.9459 0.9609 -2.0062
H 0.3727 0.2248 -3.0913
H -0.3363 -1.5021 -1.7906
H -1.7819 -0.5350 -1.8190
H -0.8858 0.4187 0.5107
H -1.6291 -1.1560 0.4148
H 0.6748 -2.1646 0.1405
H -0.5976 -2.2434 2.2600
H 0.0617 -0.6775 2.7310
H 1.6334 -3.2408 2.2440
H 1.3596 -2.4608 3.8093
H 3.4682 -1.8186 3.0089
H 3.8274 -0.5304 1.0972
H 3.0825 -2.0568 0.5838
H 1.5982 0.5236 1.1758
H 3.0213 0.2143 -0.8840
H 1.8508 1.6860 -1.9881
H 0.9111 1.7193 -0.5024

Vibrational wavenumbers, cm⁻¹: 20, 39, 48, 58, 103, 135, 155, 172, 194, 221, 241, 269, 286, 293, 308, 317, 345, 366, 373, 423, 432, 460, 478, 487, 513, 526, 529, 576, 581, 593, 681, 702, 720, 747, 765, 804, 810, 814, 836, 858, 888, 902, 903, 917, 937, 962, 990, 1004, 1033, 1035, 1050, 1066, 1115, 1116, 1136, 1145, 1160, 1177, 1184, 1191, 1202, 1218, 1232, 1250, 1259, 1289, 1295, 1304, 1316, 1322, 1334, 1341, 1359, 1370, 1373, 1390, 1391, 1397, 1404, 1425, 1428, 1438, 1449, 1482, 1487, 1488, 1497, 1504, 1505, 1508, 1514, 1559, 2935, 2938, 2948, 2966, 2997, 3028, 3032, 3051, 3059, 3060, 3074, 3082, 3087, 3098, 3115, 3256, 3533, 3545, 3597
Zero-point energy: 202.9 kcal/mol
Entropy at 298.15 K (vibrations below 60 cm^-1 counted as 60): 565.4 J/(mol K)
Rotational constants (GHz): 0.403, 0.216, 0.157